# Conformers, computed (gas phase, atoms numbered as in the SMILES, hydrogens last, machine-learned potential, ±0.1 kcal/mol)

## [SiH3][C@H]1CC[C@H](C2CCC2)C1

conformer: shape; ΔE (kcal/mol)
1: C4-C5-C6-C7 66°; 0.00
2: C4-C5-C6-C7 -178°; 0.57
3: C4-C5-C6-C7 -57°; 0.96
4: C4-C5-C6-C7 -76°; 1.73

## C[C@]1(CC(=O)c2ccccn2)C[C@H](/N=N/C2(O)CSC2)CS1

conformer: shape | ΔE (kcal/mol)
1: C1-C2-C3-C4 -177°; C2-C3-C4-O5 -93°; C3-C4-C6-C7 -169°; C12-C13-N14-N15 109°; N14-N15-C16-O17 -2°; hydrogen bond O17-H···N14 1.91 Å | 0.00
2: C1-C2-C3-C4 -62°; C2-C3-C4-O5 -4°; C3-C4-C6-C7 179°; C12-C13-N14-N15 123°; N14-N15-C16-O17 1°; hydrogen bond O17-H···N14 1.90 Å | 0.14
3: C1-C2-C3-C4 177°; C2-C3-C4-O5 73°; C3-C4-C6-C7 173°; C12-C13-N14-N15 127°; N14-N15-C16-O17 -1°; hydrogen bond O17-H···N14 1.89 Å | 0.54
4: C1-C2-C3-C4 -66°; C2-C3-C4-O5 -5°; C3-C4-C6-C7 179°; C12-C13-N14-N15 126°; N14-N15-C16-O17 1°; hydrogen bond O17-H···N14 1.90 Å | 1.02